Isomers of C8H15NO2, calculated (isolated molecules, 298.15 K, ±0.9 kJ/mol):

isomer	ΔH relative to the lowest isomer listed (kJ/mol)
C=CC/C(=N/CCCO)OC	19.4
C=CC/C(=N\CCCO)OC	0.0